Deprotonation enthalpy by substituent (computed, gas phase, 298.15 K, machine-learned potential, ±2 kJ/mol):

| substituent | molecule | product | deprotonation enthalpy (kJ/mol) |
| --- | --- | --- | --- |
| 4-chlorophenyl | CC(C#N)c1ccc(Cl)cc1 | C[C-](C#N)c1ccc(Cl)cc1 | 1452.6 |
| acetyl | CC(=O)C(C)C#N | CC(=O)[C-](C)C#N | 1414.6 |
| silyl | CC([SiH3])C#N | C[C-]([SiH3])C#N | 1496.4 |
| acetamido | CC(=O)NC(C)C#N | CC(=O)N[C-](C)C#N | 1514.6 |
| carboxy | CC(C#N)C(=O)O | C[C-](C#N)C(=O)O | 1417.1 |
| isopropenyl | C=C(C)C(C)C#N | C=C(C)[C-](C)C#N | 1487.0 |
| aminomethyl | CC(C#N)CN | C[C-](C#N)CN | 1561.1 |
| nitro | CC(C#N)[N+](=O)[O-] | C[C-](C#N)[N+](=O)[O-] | 1374.0 |
| 4-pyridyl | CC(C#N)c1ccncc1 | C[C-](C#N)c1ccncc1 | 1431.2 |
| methylthio | CSC(C)C#N | CS[C-](C)C#N | 1510.2 |
| 4-methylphenyl | Cc1ccc(C(C)C#N)cc1 | Cc1ccc([C-](C)C#N)cc1 | 1480.6 |
| difluoromethyl | CC(C#N)C(F)F | C[C-](C#N)C(F)F | 1485.4 |
| mercapto | CC(S)C#N | C[C-](S)C#N | 1502.8 |
| acetoxy | CC(=O)OC(C)C#N | CC(=O)O[C-](C)C#N | 1535.3 |
| bromo | CC(Br)C#N | C[C-](Br)C#N | 1511.9 |
| chloro | CC(Cl)C#N | C[C-](Cl)C#N | 1520.0 |
| vinyl | C=CC(C)C#N | C=C[C-](C)C#N | 1485.3 |
| H | CCC#N | C[CH-]C#N | 1579.7 |
| hydroxymethyl | CC(C#N)CO | C[C-](C#N)CO | 1534.9 |
| 4-(trifluoromethyl)phenyl | CC(C#N)c1ccc(C(F)(F)F)cc1 | C[C-](C#N)c1ccc(C(F)(F)F)cc1 | 1427.2 |

| substituent | molecule | product | deprotonation enthalpy (kJ/mol) |
| --- | --- | --- | --- |
| carbamoyl | CS(=O)(=O)CNC(=O)OCC(N)=O | CS(=O)(=O)C[N-]C(=O)OCC(N)=O | 1383.9 |
| cyclopropyl | CS(=O)(=O)CNC(=O)OCC1CC1 | CS(=O)(=O)C[N-]C(=O)OCC1CC1 | 1434.8 |
| fluoro | CS(=O)(=O)CNC(=O)OCF | CS(=O)(=O)C[N-]C(=O)OCF | 1407.1 |
| vinyl | C=CCOC(=O)NCS(C)(=O)=O | C=CCOC(=O)[N-]CS(C)(=O)=O | 1429.5 |
| benzyl | CS(=O)(=O)CNC(=O)OCCc1ccccc1 | CS(=O)(=O)C[N-]C(=O)OCCc1ccccc1 | 1425.9 |
| methylsulfonyl | CS(=O)(=O)CNC(=O)OCS(C)(=O)=O | CS(=O)(=O)C[N-]C(=O)OCS(C)(=O)=O | 1382.8 |
| tert-butyl | CC(C)(C)COC(=O)NCS(C)(=O)=O | CC(C)(C)COC(=O)[N-]CS(C)(=O)=O | 1431.8 |
| dimethylamino | CN(C)COC(=O)NCS(C)(=O)=O | CN(C)COC(=O)[N-]CS(C)(=O)=O | 1430.7 |
| acetyl | CC(=O)COC(=O)NCS(C)(=O)=O | CC(=O)COC(=O)[N-]CS(C)(=O)=O | 1411.1 |
| cyano | CS(=O)(=O)CNC(=O)OCC#N | CS(=O)(=O)C[N-]C(=O)OCC#N | 1393.8 |
| aminomethyl | CS(=O)(=O)CNC(=O)OCCN | CS(=O)(=O)C[N-]C(=O)OCCN | 1424.5 |
| methoxy | COCOC(=O)NCS(C)(=O)=O | COCOC(=O)[N-]CS(C)(=O)=O | 1419.5 |
| amino | CS(=O)(=O)CNC(=O)OCN | CS(=O)(=O)C[N-]C(=O)OCN | 1426.1 |
| mercapto | CS(=O)(=O)CNC(=O)OCS | CS(=O)(=O)C[N-]C(=O)OCS | 1410.0 |
| ethynyl | C#CCOC(=O)NCS(C)(=O)=O | C#CCOC(=O)[N-]CS(C)(=O)=O | 1423.3 |
| chloro | CS(=O)(=O)CNC(=O)OCCl | CS(=O)(=O)C[N-]C(=O)OCCl | 1399.4 |
| formyl | CS(=O)(=O)CNC(=O)OCC=O | CS(=O)(=O)C[N-]C(=O)OCC=O | 1407.8 |
| carboxy | CS(=O)(=O)CNC(=O)OCC(=O)O | CS(=O)(=O)C[N-]C(=O)OCC(=O)O | 1393.0 |
| acetoxy | CC(=O)OCOC(=O)NCS(C)(=O)=O | CC(=O)OCOC(=O)[N-]CS(C)(=O)=O | 1414.0 |
| isopropyl | CC(C)COC(=O)NCS(C)(=O)=O | CC(C)COC(=O)[N-]CS(C)(=O)=O | 1432.2 |